Conformers (calculated, isolated molecules, atoms numbered as in the SMILES, hydrogens last, machine-learned potential, ±0.004 eV):

C1C[C@@H]2COCC[C@@H]2N1

conformer  shape                                energy above the lowest (eV)
1          C2 on C3 equatorial; N9 on C8 axial  0.000
2          C2 on C3 axial; N9 on C8 equatorial  0.043
3          differs in other angles              0.171

C1C[C@@H]2COCC[C@H]2N1

conformer  shape                                     energy above the lowest (eV)
1          C2 on C3 equatorial; N9 on C8 equatorial  0.000
2          differs in other angles                   0.226

C1C[C@@H]2COCCO[C@@H]2N1

conformer  shape                    energy above the lowest (eV)
1          differs in other angles  0.000
2          differs in other angles  0.096
3          differs in other angles  0.178
4          differs in other angles  0.300

C1C[C@@H]2COCN[C@@]23CCCS[C@@H]3C1

conformer  shape                    energy above the lowest (eV)
1          differs in other angles  0.000
2          differs in other angles  0.093
3          differs in other angles  0.157
4          differs in other angles  0.272